# Conformers (computed, gas phase, atoms numbered as in the SMILES, hydrogens last, machine-learned potential, ±0.4 kJ/mol)

## C=C[C@H](S)OC/C=C\CC

| conformer | shape | energy above the lowest (kJ/mol) |
| --- | --- | --- |
| 1 | C1-C2-C3-S4 -108°; C2-C3-S4-H15 -54°; C2-C3-O5-C6 -170°; C3-O5-C6-C7 66°; O5-C6-C7-C8 -114° | 0.00 |
| 2 | C1-C2-C3-S4 -111°; C2-C3-S4-H15 -55°; C2-C3-O5-C6 -169°; C3-O5-C6-C7 67°; O5-C6-C7-C8 -117° | 1.48 |
| 3 | C1-C2-C3-S4 -14°; C2-C3-S4-H15 -57°; C2-C3-O5-C6 -163°; C3-O5-C6-C7 68°; O5-C6-C7-C8 -113° | 2.27 |
| 4 | C1-C2-C3-S4 -18°; C2-C3-S4-H15 -54°; C2-C3-O5-C6 -162°; C3-O5-C6-C7 -176°; O5-C6-C7-C8 -116° | 8.59 |
| 5 | C1-C2-C3-S4 -117°; C2-C3-S4-H15 51°; C2-C3-O5-C6 -77°; C3-O5-C6-C7 -72°; O5-C6-C7-C8 119° | 11.70 |

## C=C[C@H](S)OC/C=C/OC

| conformer | shape | energy above the lowest (kJ/mol) |
| --- | --- | --- |
| 1 | C1-C2-C3-S4 123°; C2-C3-S4-H15 -51°; C2-C3-O5-C6 -164°; C3-O5-C6-C7 -172°; O5-C6-C7-C8 -111° | 0.00 |
| 2 | C1-C2-C3-S4 123°; C2-C3-S4-H15 -53°; C2-C3-O5-C6 -161°; C3-O5-C6-C7 79°; O5-C6-C7-C8 11° | 3.77 |
| 3 | C1-C2-C3-S4 123°; C2-C3-S4-H15 -51°; C2-C3-O5-C6 -165°; C3-O5-C6-C7 -176°; O5-C6-C7-C8 2° | 4.93 |
| 4 | C1-C2-C3-S4 -15°; C2-C3-S4-H15 -56°; C2-C3-O5-C6 -164°; C3-O5-C6-C7 175°; O5-C6-C7-C8 116° | 5.09 |
| 5 | C1-C2-C3-S4 -116°; C2-C3-S4-H15 -177°; C2-C3-O5-C6 -73°; C3-O5-C6-C7 -71°; O5-C6-C7-C8 118° | 8.10 |

## C=C[C@H](S)OC/C=C\OC

| conformer | shape | energy above the lowest (kJ/mol) |
| --- | --- | --- |
| 1 | C1-C2-C3-S4 -110°; C2-C3-S4-H15 -49°; C2-C3-O5-C6 -167°; C3-O5-C6-C7 70°; O5-C6-C7-C8 -104° | 0.00 |
| 2 | C1-C2-C3-S4 -17°; C2-C3-S4-H15 -53°; C2-C3-O5-C6 -162°; C3-O5-C6-C7 70°; O5-C6-C7-C8 -108° | 1.08 |
| 3 | C1-C2-C3-S4 -108°; C2-C3-S4-H15 -51°; C2-C3-O5-C6 -167°; C3-O5-C6-C7 -179°; O5-C6-C7-C8 -127° | 5.23 |
| 4 | C1-C2-C3-S4 -16°; C2-C3-S4-H15 -55°; C2-C3-O5-C6 -163°; C3-O5-C6-C7 179°; O5-C6-C7-C8 -128° | 5.78 |
| 5 | C1-C2-C3-S4 -114°; C2-C3-S4-H15 79°; C2-C3-O5-C6 -160°; C3-O5-C6-C7 74°; O5-C6-C7-C8 -114° | 7.19 |

## C=C[C@H](S)OC/C=C\Oc1ccccc1

| conformer | shape | energy above the lowest (kJ/mol) |
| --- | --- | --- |
| 1 | C1-C2-C3-S4 -108°; C2-C3-S4-H20 -46°; C2-C3-O5-C6 -169°; C3-O5-C6-C7 69°; O5-C6-C7-C8 -102° | 0.00 |
| 2 | C1-C2-C3-S4 -109°; C2-C3-S4-H20 158°; C2-C3-O5-C6 -172°; C3-O5-C6-C7 69°; O5-C6-C7-C8 -105° | 2.43 |
| 3 | C1-C2-C3-S4 -119°; C2-C3-S4-H20 50°; C2-C3-O5-C6 -79°; C3-O5-C6-C7 -73°; O5-C6-C7-C8 113° | 6.64 |
| 4 | C1-C2-C3-S4 -108°; C2-C3-S4-H20 -52°; C2-C3-O5-C6 -166°; C3-O5-C6-C7 180°; O5-C6-C7-C8 -114° | 7.19 |
| 5 | C1-C2-C3-S4 -124°; C2-C3-S4-H20 -180°; C2-C3-O5-C6 -80°; C3-O5-C6-C7 -76°; O5-C6-C7-C8 109° | 7.31 |